## Reaction enthalpies from bond strengths (calculated, isolated molecules, 298.15 K, bond dissociation enthalpies in kcal/mol, from a machine-learned potential, ±0.6 kcal/mol)

O=C(O)C(F)Cc1ccc(F)cc1 + OO → O=C(O)O + OC(F)Cc1ccc(F)cc1; broken C-C in O=C(O)C(F)Cc1ccc(F)cc1 90.2, O-O in OO 50.1; formed C-O in O=C(O)O 111.2, C-O in OC(F)Cc1ccc(F)cc1 105.4; ΔH 140.3 - 216.6 = -76.3 kcal/mol